## Computed enthalpies of isomers of C13H17F2N5O3S (gas phase, 298.15 K, ±0.015 eV)

{"isomer": "CCO[C@]1(C(F)F)N[C@@H](S)C[C@@]1(C#CNC(=O)c1ncn[nH]1)OC", "enthalpy_above_the_lowest_of_these_ev": 0.030}
{"isomer": "CCO[C@]1(C(F)F)N[C@@H](S)C[C@]1(C#CNC(=O)c1ncn[nH]1)OC", "enthalpy_above_the_lowest_of_these_ev": 0.128}
{"isomer": "CCO[C@]1(C(F)F)N[C@H](S)C[C@@]1(C#CNC(=O)c1ncn[nH]1)OC", "enthalpy_above_the_lowest_of_these_ev": 0.045}
{"isomer": "CCO[C@]1(C(F)F)N[C@H](S)C[C@]1(C#CNC(=O)c1ncn[nH]1)OC", "enthalpy_above_the_lowest_of_these_ev": 0.000}